Isomers (computed, isolated molecules, 298.15 K)

C8H12O2S (±0.9 kJ/mol):

isomer: relative enthalpy (kJ/mol)
- CSC(=O)/C=C/[C@@H](O)C1CC1: 0.0
- CSC(=O)/C=C\[C@@H](O)C1CC1: 4.8

C4H9NO (±0.7 kJ/mol):

- CCO/C=C\N: 0.0
- CCO/C=C/N: 11.8

C17H24N3O2PS (±1.4 kJ/mol):

- CCO[C@@H]1CSC[C@H](NC(=O)C[P@@](C)c2ccc3[nH]cnc3c2)C1: 0.0
- CCO[C@@H]1CSC[C@@H](NC(=O)C[P@](C)c2ccc3[nH]cnc3c2)C1: 4.3
- CCO[C@@H]1CSC[C@@H](NC(=O)C[P@@](C)c2ccc3[nH]cnc3c2)C1: 20.2

C10H9N7O6S (±4 kJ/mol):

- CS(=O)(=O)c1nc(/C(=N\O/C=N\O)C(N)=O)nc2c(O)ncnc12: 0.0
- Cn1nc(NC#N)c([C@@](C=O)(NS(=O)(=O)c2ccoc2)[N+](=O)[O-])n1: 216.7

C9H8F3NO4 (±3 kJ/mol):

- COC(=O)c1ccc(OC(F)(F)F)nc1CO: 0.0
- O=[N+]([O-])c1ccc(C(O)(O)CC(F)(F)F)cc1: 230.7
- O=[N+]([O-])c1ccc(C[C@@H](O)OC(F)(F)F)cc1: 240.6

C5H11PS (±0.7 kJ/mol):

- CS/C=C/P(C)C: 0.0
- CS/C=C\P(C)C: 4.9